Calculated reaction enthalpies from bond strengths (isolated molecules, 298.15 K, bond dissociation enthalpies in kJ/mol, ±2 kJ/mol):

CC(=O)COCC1CC1 + Cl (hydrogen chloride) → CC(=O)COCCl + C1CC1 (cyclopropane)
Broken: C-C in CC(=O)COCC1CC1 403, Cl-H in Cl (hydrogen chloride) 431
Formed: C-Cl in CC(=O)COCCl 348, C-H in C1CC1 (cyclopropane) 455
ΔH = 834 - 803 = 31 kJ/mol